Enthalpies of isomers, calculated (isolated molecules, 298.15 K)

**C13H20N4OSi (±0.013 eV)**

isomer,enthalpy above the lowest of these (eV)
C=Cc1nnnc2c1C[C@@H](C(N)=O)C[C@H]2[Si](C)(C)C,0.000
C=Cc1nnnc2c1C[C@@H](C(N)=O)C[C@@H]2[Si](C)(C)C,0.033

**C7H10OS (±0.008 eV)**

isomer,enthalpy above the lowest of these (eV)
CC(=O)C/C=C/C=C\S,0.000
CC(=O)C/C=C/C=C/S,0.004
CC(=O)C/C=C\C=C\S,0.027
CC(=O)C/C=C\C=C/S,0.043

**C11H19NOSi (±0.03 eV)**

isomer,enthalpy above the lowest of these (eV)
CC(C)(C)[SiH2]OCc1ccc(N)cc1,0.000
COc1ccc(CN)cc1[Si](C)(C)C,0.444
C[Si](C)(C)COCc1ccc(N)cc1,0.525

**C9H15NO2 (±0.02 eV)**

isomer,enthalpy above the lowest of these (eV)
COC(=O)[C@@H]1N[C@@H]2[C@H]1CC[C@@H]2C,0.000
N#C[C@@H]1CCOC[C@@H](CCO)C1,0.298
C1C[C@@H]2[C@@H](CN1)CO[C@@H]1CO[C@H]21,1.071
O/N=C/[C@@H]1CCCC[C@H]2OC[C@@H]12,2.049

**C15H12 (±0.03 eV)**

isomer,enthalpy above the lowest of these (eV)
C#Cc1cccc(-c2ccc(C)cc2)c1,0.000
C#Cc1ccccc1Cc1ccccc1,0.158
C#CCc1ccc(-c2ccccc2)cc1,0.220

**C6H10O3 (±0.008 eV)**

isomer,enthalpy above the lowest of these (eV)
C/C(=C/C(=O)O)CCO,0.000
C/C(=C\C(=O)O)CCO,0.096

**C7H16N2O2S (±0.01 eV)**

isomer,enthalpy above the lowest of these (eV)
CO[C@@H]1CN[C@@H](N)S[C@H](OC)C1,0.000
CO[C@@H]1CN[C@@H](N)S[C@@H](OC)C1,0.084
CO[C@@H]1CN[C@H](N)S[C@@H](OC)C1,0.099
CO[C@@H]1CN[C@H](N)S[C@H](OC)C1,0.110

**C13H16N2O (±0.011 eV)**

isomer,enthalpy above the lowest of these (eV)
Nc1ccc(/C=N/C(=O)CC2CCC2)cc1,0.000
Nc1ccc(/C=N\C(=O)CC2CCC2)cc1,0.113